A distorted molecule, computed positions (Å), displacements from the relaxed shape (Å), forces (eV/Å, ±0.009) and work on the way back, half of force times distance (eV). Atoms in the order of the SMILES, hydrogens last

# C#CC/C=C/c1cccc(C(N)=O)c1

C1: at (0.981, -1.864, 4.746); moved by (0.008, -0.035, -0.006); force (1.658, 4.245, -2.944); work (0.059)
C2: at (1.371, -0.886, 4.064); moved by (-0.018, 0.027, -0.025); force (-1.517, -3.893, 2.774); work (0.074)
C3: at (1.889, 0.198, 3.261); moved by (-0.003, 0.003, -0.021); force (-0.656, 0.319, 0.622); work (0.005)
C4: at (1.241, 0.336, 1.934); moved by (0.002, -0.002, 0.000); force (-0.046, -0.002, -0.934); work (0.000)
C5: at (0.314, -0.493, 1.431); moved by (0.038, -0.035, -0.030); force (-0.180, 0.591, 0.678); work (0.024)
C6: at (-0.366, -0.350, 0.145); moved by (0.010, -0.023, -0.007); force (-0.056, 0.102, -0.096); work (0.001)
C7: at (-1.547, -1.086, -0.109); moved by (-0.015, -0.017, -0.005); force (1.264, 0.541, 0.942); work (0.016)
C8: at (-2.177, -0.946, -1.312); moved by (0.023, 0.014, 0.006); force (-3.296, -2.423, 0.088); work (0.055)
C9: at (-1.723, -0.144, -2.292); moved by (-0.011, -0.026, 0.016); force (1.295, 1.254, -1.438); work (0.035)
C10: at (-0.545, 0.569, -2.084); moved by (0.001, -0.047, -0.008); force (0.879, 1.403, 0.457); work (0.034)
C11: at (0.028, 1.552, -3.114); moved by (-0.023, 0.013, -0.023); force (-0.410, -1.292, 1.161); work (0.017)
N12: at (-0.390, 1.378, -4.375); moved by (-0.019, 0.005, 0.005); force (-0.944, -1.205, -1.350); work (-0.003)
O13: at (0.806, 2.423, -2.824); moved by (-0.044, 0.020, -0.040); force (0.613, 0.714, 0.533); work (0.017)
C14: at (0.118, 0.525, -0.833); moved by (0.012, 0.013, 0.021); force (-0.768, -0.681, -1.165); work (0.021)
H15: at (0.649, -2.632, 5.357); moved by (0.036, 0.001, 0.012); force (-0.369, -0.849, 0.618); work (0.003)
H16: at (2.939, 0.037, 3.170); moved by (-0.030, -0.036, 0.025); force (0.918, 0.012, -0.298); work (0.018)
H17: at (1.776, 1.129, 3.830); moved by (0.009, 0.004, -0.010); force (0.014, -0.010, -0.108); work (-0.001)
H18: at (1.607, 1.172, 1.348); moved by (0.004, 0.005, 0.006); force (-0.025, -0.057, -0.039); work (0.000)
H19: at (-0.088, -1.228, 2.111); moved by (-0.006, 0.037, 0.020); force (0.038, -0.417, -0.030); work (0.008)
H20: at (-1.935, -1.707, 0.686); moved by (-0.018, 0.021, 0.022); force (-0.068, -0.142, -0.137); work (0.002)
H21: at (-3.135, -1.533, -1.527); moved by (-0.031, -0.006, -0.039); force (1.426, 0.855, 0.525); work (0.035)
H22: at (-2.240, -0.044, -3.236); moved by (0.017, -0.028, 0.000); force (-0.140, -0.079, 0.064); work (0.000)
H23: at (0.129, 1.858, -5.071); moved by (-0.003, -0.044, 0.000); force (0.312, 0.515, -0.353); work (0.012)
H24: at (-0.760, 0.484, -4.691); moved by (0.008, -0.016, -0.022); force (0.148, 0.515, 0.447); work (0.008)
H25: at (1.015, 1.115, -0.700); moved by (0.011, 0.018, 0.017); force (-0.091, -0.016, -0.017); work (0.001)

Sum of the work: 0.443 eV. Energy above the relaxed shape: 0.448 eV